Calculated geometry (gas phase, Å, at the energy minimum)

CC(=O)N/C=C\C(=O)COC(F)(F)F, C7H8F3NO3:

22
CC(=O)N/C=C\C(=O)COC(F)(F)F
C -1.57 -1.79 0.31
H 2.44 0.64 0.44
H 0.90 3.76 -2.33
C 1.39 0.61 0.17
C -0.77 -0.53 0.05
H -2.36 -1.55 1.03
C 1.07 4.01 -1.28
H 0.10 4.22 -0.83
O -0.73 -2.82 0.83
H 1.09 -1.35 0.85
O -1.38 0.41 -0.45
H -2.03 -2.10 -0.62
C 0.64 -0.49 0.40
H -0.05 1.77 -0.65
H 1.70 4.89 -1.22
C 1.75 2.86 -0.60
F -1.92 -4.50 -0.02
O 2.91 2.87 -0.26
C -1.35 -3.98 1.07
F -2.32 -3.86 1.98
F -0.46 -4.84 1.52
N 0.93 1.76 -0.39

Rotational constants (GHz): 2.171, 0.218, 0.205

CC(=O)N/C=C/C(=O)CP(C)C, C8H14NO2P:

26
CC(=O)N/C=C/C(=O)CP(C)C
H -1.14 -1.11 5.03
O -2.79 -2.13 3.45
C 2.73 0.88 -2.24
H -2.58 -1.39 1.18
C 0.04 1.25 -0.55
C -1.94 -1.34 3.10
H -0.24 0.35 1.86
H 1.42 -1.73 -3.12
O 0.91 1.68 0.20
H -1.04 0.37 4.05
H 0.33 2.68 -2.09
H 0.90 -1.23 -1.51
N -1.88 -0.95 1.77
C -0.94 -0.72 4.04
H 0.07 -0.97 3.74
H 3.06 1.91 -2.37
C -0.97 0.28 -0.09
H 2.67 0.66 -1.18
C -0.00 1.65 -2.00
H -0.27 -1.33 -2.85
H -1.01 1.56 -2.41
H -1.70 -0.10 -0.80
C 0.76 -1.07 -2.58
P 1.13 0.65 -3.10
H 3.46 0.23 -2.72
C -0.99 -0.08 1.20

Rotational constants (GHz): 1.861, 0.299, 0.284

CC(=O)N/C=C\C(=O)CP(C)C, C8H14NO2P:

26
CC(=O)N/C=C\C(=O)CP(C)C
H -0.47 2.28 -0.91
H 2.46 0.23 -2.53
H 1.35 -2.26 1.27
H -1.97 -1.38 4.12
H 1.14 -1.83 -1.12
N -0.23 -1.08 1.85
C -1.09 -0.74 4.09
C 1.91 1.09 -2.14
H -1.64 -0.13 -2.78
C -0.48 2.54 -1.97
H -1.52 2.69 -2.28
C 0.44 -1.36 -0.43
H -0.18 -1.11 -2.99
P 0.30 1.26 -3.02
C -0.06 -1.36 3.20
H -0.69 -0.65 5.09
O 0.83 -2.08 3.60
H -0.97 -0.48 1.52
H 1.80 0.98 -1.06
C -0.60 -0.49 -0.97
H 0.06 3.47 -2.12
C -0.61 -0.27 -2.45
H 2.49 1.98 -2.35
C 0.58 -1.61 0.89
H -1.40 0.24 3.73
O -1.42 0.08 -0.25

Rotational constants (GHz): 1.767, 0.340, 0.325

CC(=O)NCC(=O)/C=C/C(C)(C)C, C10H17NO2:

30
CC(=O)NCC(=O)/C=C/C(C)(C)C
C -0.29 -0.26 -1.54
O -0.73 -0.46 -2.66
C -1.20 -0.11 -0.39
H -3.38 -0.84 1.33
O 3.92 -0.07 -1.63
N 1.89 -0.32 -2.56
H -1.64 2.43 2.01
H -3.73 0.25 2.67
C -0.79 0.10 0.86
H -0.20 -0.78 3.33
H 1.44 0.81 -0.86
H -2.25 -0.20 -0.65
H -3.46 0.91 1.06
H 0.27 0.18 1.06
C 3.84 -0.45 -3.99
C -3.14 0.14 1.76
C -1.37 1.62 2.69
H -1.46 -1.83 2.67
H 1.31 -0.48 -3.37
H 4.56 -1.26 -3.94
H -1.83 -0.73 4.00
H 1.51 -0.91 -0.59
H 4.38 0.46 -4.25
C 1.20 -0.15 -1.31
H -0.31 1.73 2.94
C -1.26 -0.84 3.08
C -1.66 0.25 2.08
H -1.94 1.75 3.61
H 3.10 -0.66 -4.76
C 3.24 -0.27 -2.62

Rotational constants (GHz): 1.660, 0.292, 0.264